Vibrations, calculated (gas phase, harmonic):

CS[C@@H]1C(=O)NC(=O)[C@@H]1C(C)=O, C7H9NO3S:

Vibrational wavenumbers, cm⁻¹: 41, 68, 78, 123, 148, 157, 167, 183, 200, 245, 285, 340, 439, 453, 536, 588, 603, 643, 656, 699, 728, 739, 771, 849, 906, 965, 984, 991, 1000, 1050, 1080, 1189, 1208, 1226, 1255, 1279, 1309, 1360, 1364, 1375, 1400, 1470, 1470, 1481, 1494, 1774, 1799, 1840, 3048, 3053, 3066, 3113, 3121, 3147, 3163, 3170, 3623
Zero-point energy: 4.309 eV
Entropy at 298.15 K (vibrations below 60 cm^-1 counted as 60): 464.4 J/(mol K)
Rotational constants (GHz): 1.081, 0.784, 0.537

CS[C@@H]1C(=O)NC(=O)[C@H]1C(C)=O, C7H9NO3S:

Vibrational wavenumbers, cm⁻¹: 21, 60, 72, 129, 140, 150, 153, 176, 182, 257, 297, 339, 403, 511, 548, 588, 622, 642, 661, 684, 726, 738, 835, 867, 907, 951, 980, 987, 998, 1057, 1105, 1179, 1196, 1214, 1223, 1286, 1334, 1361, 1364, 1380, 1402, 1470, 1476, 1485, 1495, 1782, 1798, 1840, 3045, 3053, 3074, 3101, 3119, 3146, 3166, 3170, 3620
Zero-point energy: 4.312 eV
Entropy at 298.15 K (vibrations below 60 cm^-1 counted as 60): 467.6 J/(mol K)
Rotational constants (GHz): 1.211, 0.622, 0.527